# Binding of pairs of molecules, computed (gas phase, best geometry found, against the relaxed molecules far apart, from a machine-learned potential, ±0.004 eV)

pair	energy gained on contact (eV)
ethane (CC) with acrolein (C=CC=O)	0.077
dimethylamine (CNC) with dimethyl sulfide (CSC)	0.201
NC1=NOCC1 with pyridine (c1ccncc1)	0.313